Isomers (calculated, gas phase, 298.15 K, machine-learned potential, ±0.3 kcal/mol)

**C14H17NO2**

| isomer | ΔH relative to the lowest isomer listed (kcal/mol) |
| --- | --- |
| CC(C)(C)[C@H]1C(=O)NC(=O)[C@H]1c1ccccc1 | 4.4 |
| CC(C)(C)[C@H]1C(=O)NC(=O)[C@@H]1c1ccccc1 | 0.0 |

**C13H22O**

| isomer | ΔH relative to the lowest isomer listed (kcal/mol) |
| --- | --- |
| CC(C)(C)[C@H]1CC[C@@H](C2CCC2)C1=O | 0.0 |
| CC(C)(C)[C@H]1CC[C@H](C2CCC2)C1=O | 0.0 |